# Geometry, computed (isolated molecules, Å, at the energy minimum)

22
C6H12N2O2
C 0.730 -0.294 0.064
H 0.655 -1.215 -0.517
H 1.070 0.808 -1.888
H -0.779 -0.872 1.494
N -1.888 -1.006 -0.985
H 1.050 1.810 -0.420
H 3.140 -0.337 -1.057
H -3.738 0.625 0.136
H 3.453 1.174 -0.186
C 2.717 0.396 -0.374
C 2.062 -0.289 0.846
N -2.932 0.431 0.712
O -2.365 -2.022 -0.506
H -3.135 -0.371 1.293
H -0.438 0.856 1.447
H -1.590 1.033 -0.749
H 2.007 0.392 1.696
C 1.306 0.830 -0.827
C -1.760 0.214 -0.055
C -0.550 -0.035 0.828
O -1.476 -0.888 -2.129
H 2.462 -1.244 1.179

Structure: N[C@@H](CC1CCC1)[N+](=O)[O-]

20
C6H11NO2
O 0.356 2.607 1.670
H 1.428 -1.607 -0.984
H -1.399 -2.558 -1.854
C -0.291 -0.264 -0.697
H -0.103 0.016 2.607
N -0.484 -0.318 1.732
H 0.221 3.833 -0.062
C 0.623 2.894 0.293
O -0.165 -2.694 -0.130
H -1.355 1.977 0.597
H 1.627 2.652 -0.033
C -0.372 -2.711 -1.545
C 0.345 -1.606 -0.915
H 0.177 -3.479 -2.074
C -0.284 1.813 0.667
H 1.243 0.366 0.663
C 0.145 0.376 0.616
H -0.008 0.387 -1.528
H -1.377 -0.370 -0.699
H -0.329 -1.315 1.674

Structure: N[C@@H](C[C@@H]1CO1)[C@@H]1CO1

20
C6H11NO2
N 0.204 1.117 1.286
H -0.050 -1.307 -1.048
H -2.327 2.015 1.327
C -1.758 0.439 -0.106
C 1.859 -0.734 -0.330
H 0.035 2.112 1.328
H 2.026 -2.395 -1.763
H 2.400 -0.278 0.489
O -2.433 -0.088 1.041
H 0.129 -1.439 0.704
H -3.692 1.432 0.246
H 3.626 -1.848 -1.047
C 2.580 -1.636 -1.224
C -2.699 1.263 0.643
H 0.101 1.204 -0.785
H -0.311 0.688 2.047
C 0.373 -0.823 -0.165
O 2.297 -0.291 -1.623
H -2.104 0.013 -1.044
C -0.255 0.558 0.023

Structure: N[C@@H](C[C@H]1CO1)[C@@H]1CO1

19
C6H11NO
C 0.469 -0.194 -0.338
C 0.443 0.360 1.070
H -0.323 1.285 -3.449
H 0.422 1.814 -1.148
C 0.267 -0.512 2.279
H 1.114 1.198 1.205
H -1.029 1.293 2.453
H 0.836 -0.263 3.161
H -1.140 1.030 -1.078
H 1.516 -0.380 -0.610
C -0.837 0.418 1.852
H -1.701 -0.042 1.398
N -0.346 -1.402 -0.448
H -0.280 -1.743 -1.399
C 0.038 0.510 -2.749
O 0.491 -0.526 -3.179
C -0.082 0.853 -1.293
H 0.045 -2.131 0.135
H 0.095 -1.568 2.139

Structure: N[C@@H](CC=O)C1CC1

19
C5H9F2NO2
C -1.913 1.232 0.787
H 0.457 -0.858 -1.850
C -0.668 -0.781 0.011
H -1.615 -1.242 -0.271
H 0.313 -2.400 -1.025
F -1.605 1.015 2.093
C 0.447 -1.327 -0.867
H -1.110 0.976 -1.133
N 0.475 1.380 0.128
O 2.782 -1.165 -1.169
H 3.615 -1.103 -0.684
F -2.058 2.577 0.636
H 0.377 2.384 0.065
O 2.034 -1.123 0.940
H -2.880 0.767 0.588
H 0.812 1.158 1.057
C 1.806 -1.173 -0.242
H -0.469 -1.048 1.049
C -0.800 0.732 -0.113

Structure: N[C@@H](CCC(=O)O)C(F)F